**Enthalpies of isomers (computed, gas phase, 298.15 K)**

C12H21N3O3SSi (±1.3 kJ/mol)

isomer                                                 ΔH relative to the lowest isomer listed (kJ/mol)
CC(=O)[C@@H](c1nnno1)[C@H]1C[C@@H]([Si](C)(C)CS)CCO1   0
CC(=O)[C@@H](c1nnno1)[C@@H]1C[C@H]([Si](C)(C)CS)CCO1   1
CC(=O)[C@@H](c1nnno1)[C@H]1C[C@H]([Si](C)(C)CS)CCO1    10
CC(=O)[C@@H](c1nnno1)[C@@H]1C[C@@H]([Si](C)(C)CS)CCO1  11

C10H15N (±0.9 kJ/mol)

isomer                   ΔH relative to the lowest isomer listed (kJ/mol)
C=C[C@@H](CC)N/C=C\C#CC  0
C=C[C@@H](CC)N/C=C/C#CC  13

C6H13N3O (±0.8 kJ/mol)

isomer              ΔH relative to the lowest isomer listed (kJ/mol)
CN(C)C/N=C/CC(N)=O  0
CN(C)C/N=C\CC(N)=O  8

C9H12O2 (±0.9 kJ/mol)

isomer                      ΔH relative to the lowest isomer listed (kJ/mol)
C=C[C@@H](C=O)/C=C/CC(C)=O  0
C=C[C@@H](C=O)/C=C\CC(C)=O  1

C15H20ClN3O4S (±1.4 kJ/mol)

isomer                                                                  ΔH relative to the lowest isomer listed (kJ/mol)
CO/C(=N/O)[C@@]1(C=O)SCC[C@H]2O[C@@H]([C@@H](C)c3cc(Cl)[nH]n3)C[C@H]21  0
CO/C(=N/O)[C@@]1(C=O)SCC[C@H]2O[C@@H]([C@H](C)c3cc(Cl)[nH]n3)C[C@H]21   0
CO/C(=N/O)[C@@]1(C=O)SCC[C@H]2O[C@H]([C@H](C)c3cc(Cl)[nH]n3)C[C@@H]21   4
CO/C(=N/O)[C@@]1(C=O)SCC[C@@H]2O[C@H]([C@H](C)c3cc(Cl)[nH]n3)C[C@@H]21  16

C9H13OP (±2 kJ/mol)

isomer                  ΔH relative to the lowest isomer listed (kJ/mol)
Cc1cccc(P(C)(C)=O)c1    0
CP(C)[C@@H](O)c1ccccc1  166
CP(C)/C=C/C=C/C=C/C=O   301

C10H10N2O (±2 kJ/mol)

isomer                         ΔH relative to the lowest isomer listed (kJ/mol)
CC(=O)c1cccc2cc(N)[nH]c12      0
CCc1nc2ccc(C=O)cc2[nH]1        14
c1nc2cc3c(cc2[nH]1)CCCO3       45
OCCc1ccc2cncnc2c1              60
C=Cc1ccc2nc(OC)[nH]c2c1        91
N#CCC(=N)OCc1ccccc1            113
N#CC[C@@H](O)/C=C/c1ccncc1     151
C=C/C=C(\N)C(=O)c1ccncc1       159
CC(=O)NC=C=Cc1ccncc1           178
NC(=O)[C@@H]1C=C1c1ccc(N)cc1   192
c1cc2nocc2nc1CC1CC1            314
CO[N@@]1C[C@@H]1c1ccc(C#N)cc1  352

C6H15BN4O3 (±1 kJ/mol)

isomer                             ΔH relative to the lowest isomer listed (kJ/mol)
CN[C@H]1NC[C@@](B(O)O)(C(N)=O)CN1  0
CN[C@H]1NC[C@](B(O)O)(C(N)=O)CN1   28